# Deprotonation enthalpies of CN(C)CN=CCCN, calculated (gas phase, 298.15 K, machine-learned potential, ±0.5 kcal/mol)

ion formed	atom	deprotonation enthalpy (kcal/mol)
CN(C)CN=CCC[NH-]	N	390.2